Proton affinities, calculated (isolated molecules, 298.15 K, from a machine-learned potential, ±0.02 eV):

O=C1C=CC(=O)C(CO)=C1

ion formed	atom	proton affinity (eV)
O=C1C=CC(=[OH+])C(CO)=C1	O	8.689
O=C1C=CC(=[OH+])C=C1CO	O	8.538

O=C1C=CC(=O)C(OC(F)(F)F)=C1

ion formed	atom	proton affinity (eV)
O=C1C=CC(=[OH+])C=C1OC(F)(F)F	O	8.299
O=C1C=CC(=[OH+])C(OC(F)(F)F)=C1	O	8.174